Bond lengths and angles, calculated (gas phase, atoms numbered as in the SMILES, hydrogens last)

COc1ccc([C@H](NC2CC2)C(=O)O)cc1:

bond	length (Å)
C1-O2	1.414
O2-C3	1.359
C3:C4	1.390
C4:C5	1.396
C5:C6	1.386
C6-C7	1.521
C7-N8	1.454
N8-C9	1.433
C9-C10	1.500
C10-C11	1.507
C7-C12	1.511
C12=O13	1.204
C12-O14	1.344
C6:C15	1.399
C15:C16	1.382
C16:C3	1.398
C11-C9	1.496

angle	value (degrees)
C1-O2-C3	116.9
O2-C3-C4	124.5
O2-C3-C16	115.7
C4-C3-C16	119.8
C3-C4-C5	119.3
C4-C5-C6	121.5
C5-C6-C7	120.7
C5-C6-C15	118.5
C7-C6-C15	120.8
C6-C7-N8	115.4
C6-C7-C12	108.4
N8-C7-C12	107.9
C7-N8-C9	113.4
N8-C9-C10	116.3

COc1ccc([C@H](NOC(F)(F)F)C(=O)O)cc1:

bond	length (Å)
C1-O2	1.416
O2-C3	1.356
C3:C4	1.392
C4:C5	1.393
C5:C6	1.388
C6-C7	1.510
C7-N8	1.459
N8-O9	1.448
O9-C10	1.355
C10-F11	1.326
C10-F12	1.322
C10-F13	1.333
C7-C14	1.519
C14=O15	1.203
C14-O16	1.340
C6:C17	1.398
C17:C18	1.383
C18:C3	1.396

angle	value (degrees)
C1-O2-C3	117.1
O2-C3-C4	124.4
O2-C3-C18	115.7
C4-C3-C18	119.9
C3-C4-C5	119.4
C4-C5-C6	121.3
C5-C6-C7	119.8
C5-C6-C17	118.8
C7-C6-C17	121.3
C6-C7-N8	108.1
C6-C7-C14	110.3
N8-C7-C14	111.4
C7-N8-O9	106.5
N8-O9-C10	108.2

COc1ccc(N[C@H](Br)C(=O)O)cc1:

bond	length (Å)
C1-O2	1.413
O2-C3	1.361
C3:C4	1.398
C4:C5	1.380
C5:C6	1.399
C6-N7	1.403
N7-C8	1.373
C8-Br9	2.068
C8-C10	1.506
C10=O11	1.202
C10-O12	1.336
C6:C13	1.387
C13:C14	1.397
C14:C3	1.388

angle	value (degrees)
C1-O2-C3	116.7
O2-C3-C4	115.8
O2-C3-C14	124.8
C4-C3-C14	119.4
C3-C4-C5	120.3
C4-C5-C6	120.6
C5-C6-N7	118.4
C5-C6-C13	119.0
N7-C6-C13	122.6
C6-N7-C8	123.2
N7-C8-Br9	115.0
N7-C8-C10	110.3
Br9-C8-C10	102.1
C8-C10-O11	123.5

COc1ccc(N[C@H](C(=O)O)C2CC2)cc1:

bond	length (Å)
C1-O2	1.411
O2-C3	1.365
C3:C4	1.386
C4:C5	1.399
C5:C6	1.390
C6-N7	1.400
N7-C8	1.441
C8-C9	1.514
C9=O10	1.204
C9-O11	1.343
C8-C12	1.523
C12-C13	1.501
C13-C14	1.502
C6:C15	1.403
C15:C16	1.380
C16:C3	1.397
C14-C12	1.499

angle	value (degrees)
C1-O2-C3	116.5
O2-C3-C4	124.9
O2-C3-C16	115.9
C4-C3-C16	119.2
C3-C4-C5	120.1
C4-C5-C6	121.0
C5-C6-N7	122.6
C5-C6-C15	118.2
N7-C6-C15	119.2
C6-N7-C8	119.3
N7-C8-C9	108.3
N7-C8-C12	113.4
C9-C8-C12	108.6
C8-C9-O10	125.3